Bonds broken and formed (calculated, isolated molecules, 298.15 K, bond dissociation enthalpies in kJ/mol, machine-learned potential, ±2 kJ/mol):

O=C(C=CCO)B(O)O + Cl (hydrogen chloride) -> OCC=CCl + O=CB(O)O
Broken: C-C in O=C(C=CCO)B(O)O 391.2, Cl-H in Cl (hydrogen chloride) 431.1
Formed: C-Cl in OCC=CCl 396.9, C-H in O=CB(O)O 351.5
ΔH = 822.3 - 748.4 = 73.9 kJ/mol

C=CCC=CC(C)=O + ClCl (chlorine) -> C=CC(Cl)C=CC(C)=O + Cl (hydrogen chloride)
Broken: C-H in C=CCC=CC(C)=O 315.9, Cl-Cl in ClCl (chlorine) 242.0
Formed: C-Cl in C=CC(Cl)C=CC(C)=O 246.8, H-Cl in Cl (hydrogen chloride) 431.1
ΔH = 557.9 - 677.9 = -120.0 kJ/mol

CCCC(C)SC + BrBr (bromine) -> Br (hydrogen bromide) + CSC(C)CC(C)Br
Broken: H-C in CCCC(C)SC 411.4, Br-Br in BrBr (bromine) 192.5
Formed: H-Br in Br (hydrogen bromide) 364.7, C-Br in CSC(C)CC(C)Br 302.0
ΔH = 603.9 - 666.7 = -62.8 kJ/mol

CC(=O)c1cccc(C(C)C)c1 + CCl (chloromethane) -> CC(=O)c1cc(C(C)C)ccc1C + Cl (hydrogen chloride)
Broken: C-H in CC(=O)c1cccc(C(C)C)c1 468.9, C-Cl in CCl (chloromethane) 349.7
Formed: C-C in CC(=O)c1cc(C(C)C)ccc1C 420.2, H-Cl in Cl (hydrogen chloride) 431.1
ΔH = 818.6 - 851.3 = -32.7 kJ/mol

O=C(OCS)C(O)O + CCl (chloromethane) -> C (methane) + O=C(OCS)C(O)(O)Cl
Broken: H-C in O=C(OCS)C(O)O 349.9, C-Cl in CCl (chloromethane) 349.7
Formed: H-C in C (methane) 438.0, C-Cl in O=C(OCS)C(O)(O)Cl 290.7
ΔH = 699.6 - 728.7 = -29.1 kJ/mol